# Bond strengths, calculated (isolated molecules, 298.15 K, some bonds left out, machine-learned potential, ±2 kJ/mol)

## CSc1ccc(O)o1

bond: radicals formed; bond dissociation enthalpy (kJ/mol)
C-H: CSc1c[c]c(O)o1 + [H]; 504.4
C-H: CSc1[c]cc(O)o1 + [H]; 501.5
C-O: CSc1cc[c]o1 + [OH]; 488.8
C-H: [CH2]Sc1ccc(O)o1 + [H]; 400.3
O-H: CSc1ccc([O])o1 + [H]; 264.4
C-S: [CH3] + Oc1ccc([S])o1; 230.8

## CSc1ccco1

C-H: CSc1[c]cco1 + [H]; 503.0
C-H: CSc1c[c]co1 + [H]; 500.5
C-H: CSc1cc[c]o1 + [H]; 498.3
C-H: [CH2]Sc1ccco1 + [H]; 400.4
C-S: C[S] + [c]1ccco1; 391.8
C-S: [CH3] + [S]c1ccco1; 251.4

## Cc1ccc(-c2ccc(C#N)cc2)o1

C-C: Cc1ccc(-c2cc[c]cc2)o1 + [C]#N; 563.3
C-C: Cc1cc[c]o1 + N#Cc1cc[c]cc1; 538.5
C-H: Cc1[c]cc(-c2ccc(C#N)cc2)o1 + [H]; 502.7
C-H: Cc1c[c]c(-c2ccc(C#N)cc2)o1 + [H]; 500.1
C-H: Cc1ccc(-c2c[c]c(C#N)cc2)o1 + [H]; 478.7
C-C: [CH3] + N#Cc1ccc(-c2cc[c]o2)cc1; 475.8
C-H: Cc1ccc(-c2[c]cc(C#N)cc2)o1 + [H]; 474.4
C-H: [CH2]c1ccc(-c2ccc(C#N)cc2)o1 + [H]; 356.2

## Cc1ccc(-c2ccc(P(C)C)o2)cc1

C-C: Cc1cc[c]cc1 + CP(C)c1cc[c]o1; 532.9
C-H: Cc1ccc(-c2c[c]c(P(C)C)o2)cc1 + [H]; 501.0
C-H: Cc1ccc(-c2[c]cc(P(C)C)o2)cc1 + [H]; 499.6
C-H: Cc1c[c]c(-c2ccc(P(C)C)o2)cc1 + [H]; 471.2
C-H: Cc1[c]cc(-c2ccc(P(C)C)o2)cc1 + [H]; 470.9
C-C: [CH3] + CP(C)c1ccc(-c2cc[c]cc2)o1; 433.6
C-H: [CH2]P(C)c1ccc(-c2ccc(C)cc2)o1 + [H]; 412.2
C-P: Cc1ccc(-c2cc[c]o2)cc1 + C[P]C; 399.8
C-H: [CH2]c1ccc(-c2ccc(P(C)C)o2)cc1 + [H]; 367.3
C-P: C[P]c1ccc(-c2ccc(C)cc2)o1 + [CH3]; 287.6

## Cc1ccc(-c2ccccc2)o1

C-C: Cc1cc[c]o1 + [c]1ccccc1; 533.9
C-H: Cc1[c]cc(-c2ccccc2)o1 + [H]; 501.4
C-H: Cc1c[c]c(-c2ccccc2)o1 + [H]; 499.7
C-C: [CH3] + [c]1ccc(-c2ccccc2)o1; 473.5
C-H: Cc1ccc(-c2cc[c]cc2)o1 + [H]; 473.0
C-H: Cc1ccc(-c2[c]cccc2)o1 + [H]; 471.6
C-H: Cc1ccc(-c2c[c]ccc2)o1 + [H]; 471.1
C-H: [CH2]c1ccc(-c2ccccc2)o1 + [H]; 355.6

## Cc1ccc(C(=O)OO)o1

C-H: Cc1c[c]c(C(=O)OO)o1 + [H]; 506.3
C-H: Cc1[c]cc(C(=O)OO)o1 + [H]; 504.2
C-C: [CH3] + O=C(OO)c1cc[c]o1; 478.5
O-H: Cc1ccc(C(=O)O[O])o1 + [H]; 403.0
C-H: [CH2]c1ccc(C(=O)OO)o1 + [H]; 364.0
C-O: Cc1ccc([C]=O)o1 + [O]O; 337.1
O-O: Cc1ccc(C([O])=O)o1 + [OH]; 190.8

## Cc1ccc(C(C)(C)C)o1

C-H: Cc1[c]cc(C(C)(C)C)o1 + [H]; 500.2
C-H: Cc1c[c]c(C(C)(C)C)o1 + [H]; 499.7
C-C: [CH3] + CC(C)(C)c1cc[c]o1; 470.9
C-C: Cc1cc[c]o1 + C[C](C)C; 457.6
C-H: [CH2]C(C)(C)c1ccc(C)o1 + [H]; 430.8
C-H: [CH2]c1ccc(C(C)(C)C)o1 + [H]; 360.9
C-C: C[C](C)c1ccc(C)o1 + [CH3]; 305.5

## Cc1ccc(C(F)(F)F)o1

C-F: Cc1ccc([C](F)F)o1 + [F]; 527.9
C-H: Cc1c[c]c(C(F)(F)F)o1 + [H]; 506.1
C-H: Cc1[c]cc(C(F)(F)F)o1 + [H]; 504.0
C-C: Cc1cc[c]o1 + F[C](F)F; 485.7
C-C: [CH3] + FC(F)(F)c1cc[c]o1; 478.4
C-H: [CH2]c1ccc(C(F)(F)F)o1 + [H]; 367.3